Computed electron affinities of radicals (gas phase, 298.15 K, from a machine-learned potential, ±0.6 kcal/mol)

| radical | anion | electron affinity (kcal/mol) |
| --- | --- | --- |
| [CH2]C(=O)NN1CCC(C(C)C)CC1 | [CH2-]C(=O)NN1CCC(C(C)C)CC1 | 38.3 |
| CC(=O)[N]N1CCC(C(C)C)CC1 | CC(=O)[N-]N1CCC(C(C)C)CC1 | 42.6 |